**Calculated geometry (isolated molecules, Å, at the energy minimum)**

CC(=O)NC[C@H](C)C(F)(F)F, C6H10F3NO:

21
CC(=O)NC[C@H](C)C(F)(F)F
C -0.9549 0.7469 -0.0871
F -1.6243 1.2084 2.1352
H 2.8767 -2.7296 -1.1479
H -1.1043 -0.0290 -0.8384
C 1.4820 -1.1865 -0.7356
H 1.0133 1.3566 -0.6183
H 1.2346 -0.8721 1.2654
F -1.3186 -0.8588 1.6204
C -1.7363 0.3221 1.1327
H -0.9731 2.3205 -1.5421
C -1.4763 2.0802 -0.6083
H -2.5466 2.0423 -0.7945
C 2.0474 -2.5576 -0.4677
C 0.5435 0.8412 0.2166
N 1.2083 -0.4333 0.3639
H 0.7095 1.4307 1.1174
H 2.3838 -2.6830 0.5591
F -3.0409 0.1906 0.8703
H -1.2792 2.8797 0.1051
H 1.2785 -3.2976 -0.6820
O 1.2770 -0.7719 -1.8642

Rotational constants (GHz): 1.865, 0.660, 0.583

CC(=O)NC[C@H](C)C(N)=O, C6H12N2O2:

22
CC(=O)NC[C@H](C)C(N)=O
N 0.9193 1.0100 -0.5328
C -0.0073 -0.9113 1.4460
H 0.3652 -2.8260 2.0372
H 1.7554 0.8911 0.0109
H -0.1096 1.7965 1.0713
C -0.9757 -0.1087 0.5946
C -2.2590 0.1557 1.3813
C 0.9175 0.6406 -1.8386
O 0.8832 -0.3911 2.0969
O -0.1123 0.5589 -2.4900
H -2.0342 0.7067 2.2945
N -0.2192 -2.2510 1.4588
H -1.2096 -0.6720 -0.3117
H 3.0922 0.5456 -1.7579
H -1.0030 1.7542 -0.4607
C -0.3215 1.2033 0.1843
H -2.9500 0.7479 0.7833
H -0.9244 -2.6770 0.8900
C 2.2692 0.3465 -2.4404
H -2.7576 -0.7715 1.6587
H 2.3867 0.9508 -3.3362
H 2.2950 -0.6992 -2.7394

Rotational constants (GHz): 2.019, 0.831, 0.731

CC(=O)NC[C@H](C)C1CC1, C8H15NO:

25
CC(=O)NC[C@H](C)C1CC1
H 0.9104 0.8790 -3.0184
H -0.6482 0.0667 -3.1450
N -1.3499 -0.0310 0.9257
C -1.1521 0.9539 1.8409
H -0.5752 1.7575 -2.6410
H 0.2735 -1.8007 -1.4871
H -1.6823 1.0792 3.8927
H 1.6179 -0.5438 0.9987
C 0.0381 0.3473 -1.1112
H 0.0088 0.7005 3.6012
H -1.8720 1.2115 -0.6224
O -1.0998 2.1325 1.5318
C 0.7724 -0.9657 -1.0064
C -1.0080 0.4954 3.2717
C 2.2714 -0.9749 -1.0774
C -0.0754 0.7922 -2.5638
H -1.2224 -0.9811 1.2211
H 0.5993 1.1011 -0.5504
H 1.6045 -2.3140 0.5676
H 2.7644 -0.0166 -1.1576
C -1.3562 0.2619 -0.4926
H -1.2194 -0.5636 3.4035
C 1.5798 -1.2920 0.2204
H 2.7561 -1.7823 -1.6036
H -1.9356 -0.5130 -0.9984

Rotational constants (GHz): 1.951, 0.851, 0.682

CC(=O)OC[C@H](C)C(=O)O, C6H10O4:

20
CC(=O)OC[C@H](C)C(=O)O
H -2.5763 -2.5304 -0.2492
C -2.0811 0.9687 1.4098
H 0.3582 1.7351 0.4933
H 2.4702 0.0362 -2.7396
O -0.8030 -1.9380 1.0397
H 0.6092 0.2262 1.3857
H -3.1340 0.7174 1.3025
O 0.9036 0.1041 -0.6572
O 2.8128 0.8761 0.2340
C -1.4485 -1.1783 0.3676
H 2.6691 -1.4432 -1.8120
H -1.9812 2.0516 1.3659
O -2.4915 -1.5784 -0.3874
H -1.7429 0.6300 2.3883
C 2.2398 0.2744 -0.6362
C -1.2512 0.3168 0.3023
C 2.8838 -0.3769 -1.8222
H 3.9540 -0.2104 -1.7849
H -1.6012 0.6625 -0.6697
C 0.2102 0.6562 0.4689

Rotational constants (GHz): 2.322, 0.736, 0.638

CC(=O)OC[C@H](C)C(=O)OO, C6H10O5:

21
CC(=O)OC[C@H](C)C(=O)OO
H 0.6908 1.7011 0.8836
H 0.1303 0.1867 1.6090
C -1.5810 -0.5333 -0.3443
C 0.2740 0.7180 0.6694
O 1.1713 -0.0184 -0.1673
C -1.0317 0.8439 -0.0863
C -2.0460 1.6441 0.7288
H 2.7010 -1.9218 -0.9276
H -2.9835 1.7477 0.1867
O 2.6860 0.1030 1.4830
O -2.4539 -2.0041 -1.8588
O -1.7628 -1.3967 0.4795
C 2.3774 -0.2736 0.3836
H 4.1467 -1.3600 -0.0441
H 3.4953 -0.4309 -1.4121
O -1.8906 -0.6991 -1.6406
H -2.4091 -2.3631 -0.9476
H -0.8520 1.3251 -1.0471
C 3.2419 -1.0549 -0.5569
H -2.2475 1.1468 1.6759
H -1.6566 2.6395 0.9332

Rotational constants (GHz): 1.635, 0.641, 0.518

CC(=O)OC[C@H](C)C(N)=O, C6H11NO3:

21
CC(=O)OC[C@H](C)C(N)=O
C 0.5032 2.1354 -0.9865
N -0.3733 -1.2605 -2.2237
H -1.6026 -0.3901 -0.0549
O -0.3681 0.1796 1.4915
C 0.6958 -1.2562 3.0121
C 0.1143 -1.0613 1.6463
H -0.0587 -1.0449 3.7663
O 0.0800 -1.9031 0.7783
O -0.6669 0.7908 -3.1418
H 0.9982 0.0842 -0.5675
H 0.8008 2.5274 -0.0143
H -1.5456 1.3390 0.3443
H -0.7607 -1.7109 -3.0318
H -0.2005 -1.7895 -1.3845
C -0.9504 0.4414 0.2009
H 1.3262 2.2707 -1.6844
C -0.3455 0.0962 -2.1966
H 1.0536 -2.2742 3.1108
H -0.3421 2.7107 -1.3587
C 0.1273 0.6702 -0.8650
H 1.5148 -0.5549 3.1592

Rotational constants (GHz): 2.508, 0.805, 0.663